Dissociation curves, calculated (gas phase, molecules kept rigid in the shapes that they have in contact, zero with the same shapes far apart, ±0.4 kJ/mol):

C=CC[SiH2]C[SiH3] and Cl (hydrogen chloride), C···Cl:

{"distance_angstrom": 3.20, "energy_kj_per_mol": -7}
{"distance_angstrom": 3.40, "energy_kj_per_mol": -14}
{"distance_angstrom": 3.60, "energy_kj_per_mol": -16}
{"distance_angstrom": 3.80, "energy_kj_per_mol": -15}
{"distance_angstrom": 4.00, "energy_kj_per_mol": -13}
{"distance_angstrom": 4.30, "energy_kj_per_mol": -10}
{"distance_angstrom": 4.60, "energy_kj_per_mol": -7}
{"distance_angstrom": 5.10, "energy_kj_per_mol": -4}
{"distance_angstrom": 5.60, "energy_kj_per_mol": -2}
{"distance_angstrom": 6.60, "energy_kj_per_mol": -1}
{"distance_angstrom": 7.60, "energy_kj_per_mol": 0}
{"distance_angstrom": 9.60, "energy_kj_per_mol": 0}

CC(C)=O (acetone) and Oc1ccccn1 (2-hydroxypyridine), C···C:

{"distance_angstrom": 2.87, "energy_kj_per_mol": -9}
{"distance_angstrom": 3.07, "energy_kj_per_mol": -17}
{"distance_angstrom": 3.27, "energy_kj_per_mol": -19}
{"distance_angstrom": 3.47, "energy_kj_per_mol": -18}
{"distance_angstrom": 3.67, "energy_kj_per_mol": -16}
{"distance_angstrom": 3.97, "energy_kj_per_mol": -12}
{"distance_angstrom": 4.27, "energy_kj_per_mol": -9}
{"distance_angstrom": 4.77, "energy_kj_per_mol": -6}
{"distance_angstrom": 5.27, "energy_kj_per_mol": -4}
{"distance_angstrom": 6.27, "energy_kj_per_mol": -2}
{"distance_angstrom": 7.27, "energy_kj_per_mol": -1}
{"distance_angstrom": 9.27, "energy_kj_per_mol": 0}

C=CCCSC and ClC(Cl)Cl (chloroform), S···Cl:

{"distance_angstrom": 3.42, "energy_kj_per_mol": -17}
{"distance_angstrom": 3.62, "energy_kj_per_mol": -25}
{"distance_angstrom": 3.82, "energy_kj_per_mol": -27}
{"distance_angstrom": 4.02, "energy_kj_per_mol": -26}
{"distance_angstrom": 4.22, "energy_kj_per_mol": -23}
{"distance_angstrom": 4.52, "energy_kj_per_mol": -18}
{"distance_angstrom": 4.82, "energy_kj_per_mol": -14}
{"distance_angstrom": 5.32, "energy_kj_per_mol": -9}
{"distance_angstrom": 5.82, "energy_kj_per_mol": -5}
{"distance_angstrom": 6.82, "energy_kj_per_mol": -2}
{"distance_angstrom": 7.82, "energy_kj_per_mol": -1}
{"distance_angstrom": 9.82, "energy_kj_per_mol": 0}

C[C@@H](N)O and CN (methylamine), H···N:

{"distance_angstrom": 1.49, "energy_kj_per_mol": -13}
{"distance_angstrom": 1.69, "energy_kj_per_mol": -35}
{"distance_angstrom": 1.89, "energy_kj_per_mol": -39}
{"distance_angstrom": 2.09, "energy_kj_per_mol": -37}
{"distance_angstrom": 2.29, "energy_kj_per_mol": -32}
{"distance_angstrom": 2.59, "energy_kj_per_mol": -23}
{"distance_angstrom": 2.89, "energy_kj_per_mol": -16}
{"distance_angstrom": 3.39, "energy_kj_per_mol": -9}
{"distance_angstrom": 3.89, "energy_kj_per_mol": -5}
{"distance_angstrom": 4.89, "energy_kj_per_mol": -1}
{"distance_angstrom": 5.89, "energy_kj_per_mol": 0}
{"distance_angstrom": 7.89, "energy_kj_per_mol": 0}

c1ccccc1 (benzene) and ClCl (chlorine), C···Cl:

{"distance_angstrom": 2.76, "energy_kj_per_mol": -5}
{"distance_angstrom": 2.96, "energy_kj_per_mol": -11}
{"distance_angstrom": 3.16, "energy_kj_per_mol": -12}
{"distance_angstrom": 3.36, "energy_kj_per_mol": -12}
{"distance_angstrom": 3.56, "energy_kj_per_mol": -10}
{"distance_angstrom": 3.86, "energy_kj_per_mol": -8}
{"distance_angstrom": 4.16, "energy_kj_per_mol": -6}
{"distance_angstrom": 4.66, "energy_kj_per_mol": -4}
{"distance_angstrom": 5.16, "energy_kj_per_mol": -2}
{"distance_angstrom": 6.16, "energy_kj_per_mol": -1}
{"distance_angstrom": 7.16, "energy_kj_per_mol": 0}
{"distance_angstrom": 9.16, "energy_kj_per_mol": 0}

N=C=NCBr and FC(F)F (fluoroform), Br···F:

{"distance_angstrom": 3.30, "energy_kj_per_mol": -11}
{"distance_angstrom": 3.50, "energy_kj_per_mol": -16}
{"distance_angstrom": 3.70, "energy_kj_per_mol": -17}
{"distance_angstrom": 3.90, "energy_kj_per_mol": -16}
{"distance_angstrom": 4.10, "energy_kj_per_mol": -14}
{"distance_angstrom": 4.40, "energy_kj_per_mol": -12}
{"distance_angstrom": 4.70, "energy_kj_per_mol": -9}
{"distance_angstrom": 5.20, "energy_kj_per_mol": -6}
{"distance_angstrom": 5.70, "energy_kj_per_mol": -4}
{"distance_angstrom": 6.70, "energy_kj_per_mol": -2}
{"distance_angstrom": 7.70, "energy_kj_per_mol": -1}
{"distance_angstrom": 9.70, "energy_kj_per_mol": 0}